Bond dissociation enthalpy by substituent (calculated, isolated molecules, 298.15 K, ±0.5 kcal/mol)

substituent: molecule, product, bond dissociation enthalpy (kcal/mol)
ethynyl: C#CCC(=O)CC(O)CC#C, C#CCC([CH2])=O + C#CC[CH]O, 82.6
2-thienyl: C#CCC(O)CC(=O)Cc1cccs1, C#CC[CH]O + [CH2]C(=O)Cc1cccs1, 83.0
H: C#CCC(O)CC(C)=O, C#CC[CH]O + [CH2]C(C)=O, 84.2
methyl: C#CCC(O)CC(=O)CC, C#CC[CH]O + [CH2]C(=O)CC, 84.3
acetoxy: C#CCC(O)CC(=O)COC(C)=O, C#CC[CH]O + [CH2]C(=O)COC(C)=O, 84.3
2-oxopropyl: C#CCC(O)CC(=O)CCC(C)=O, C#CC[CH]O + [CH2]C(=O)CCC(C)=O, 84.4